**Conformers, computed (gas phase, atoms numbered as in the SMILES, hydrogens last, ±0.004 eV)**

**N[C@H]1C[C@@H](S)CO1**

{"conformer": "1", "shape": "H8-N1-C2-C3 -58°; C3-C4-S5-H14 -178°", "relative_energy_ev": 0.000}
{"conformer": "2", "shape": "H8-N1-C2-C3 -178°; C3-C4-S5-H14 57°", "relative_energy_ev": 0.001}
{"conformer": "3", "shape": "H8-N1-C2-C3 -61°; C3-C4-S5-H14 -60°", "relative_energy_ev": 0.017}
{"conformer": "4", "shape": "H8-N1-C2-C3 -60°; C3-C4-S5-H14 -70°", "relative_energy_ev": 0.025}
{"conformer": "5", "shape": "H8-N1-C2-C3 177°; C3-C4-S5-H14 60°", "relative_energy_ev": 0.078}

**N[C@H]1C[C@@H]([N+](=O)[O-])CO1**

{"conformer": "1", "shape": "H10-N1-C2-C3 178°; C3-C4-N5-O6 -109°; hydrogen bond N1-H···O7 2.22 Å", "relative_energy_ev": 0.000}
{"conformer": "2", "shape": "H10-N1-C2-C3 177°; C3-C4-N5-O6 163°", "relative_energy_ev": 0.028}
{"conformer": "3", "shape": "H10-N1-C2-C3 -62°; C3-C4-N5-O6 -126°", "relative_energy_ev": 0.031}
{"conformer": "4", "shape": "H10-N1-C2-C3 81°; C3-C4-N5-O6 12°", "relative_energy_ev": 0.105}

**N[C@H]1CO[C@@H](C(F)(F)F)C1**

{"conformer": "1", "shape": "H11-N1-C2-C3 64°; O4-C5-C6-F7 -178°", "relative_energy_ev": 0.000}
{"conformer": "2", "shape": "H11-N1-C2-C3 -52°; O4-C5-C6-F7 59°", "relative_energy_ev": 0.003}
{"conformer": "3", "shape": "H11-N1-C2-C3 -67°; O4-C5-C6-F7 -61°", "relative_energy_ev": 0.008}
{"conformer": "4", "shape": "H11-N1-C2-C3 69°; O4-C5-C6-F7 -177°", "relative_energy_ev": 0.091}

**N[C@H]1CO[C@H](Cc2ccccc2)C1**

{"conformer": "1", "shape": "H14-N1-C2-C3 -49°; O4-C5-C6-C7 -62°; C5-C6-C7-C8 -101°", "relative_energy_ev": 0.000}
{"conformer": "2", "shape": "H14-N1-C2-C3 173°; O4-C5-C6-C7 -67°; C5-C6-C7-C8 78°", "relative_energy_ev": 0.006}
{"conformer": "3", "shape": "H14-N1-C2-C3 -178°; O4-C5-C6-C7 -67°; C5-C6-C7-C8 -103°", "relative_energy_ev": 0.010}
{"conformer": "4", "shape": "H14-N1-C2-C3 -173°; O4-C5-C6-C7 -66°; C5-C6-C7-C8 78°", "relative_energy_ev": 0.011}
{"conformer": "5", "shape": "H14-N1-C2-C3 -179°; O4-C5-C6-C7 179°; C5-C6-C7-C8 -75°", "relative_energy_ev": 0.018}

**N[C@H]1CO[C@@H](Cc2ccccc2)C1**

{"conformer": "1", "shape": "H14-N1-C2-C3 -173°; O4-C5-C6-C7 64°; C5-C6-C7-C8 -79°", "relative_energy_ev": 0.000}
{"conformer": "2", "shape": "H14-N1-C2-C3 65°; O4-C5-C6-C7 63°; C5-C6-C7-C8 -76°", "relative_energy_ev": 0.055}
{"conformer": "3", "shape": "H14-N1-C2-C3 -66°; O4-C5-C6-C7 -177°; C5-C6-C7-C8 -101°", "relative_energy_ev": 0.084}
{"conformer": "4", "shape": "H14-N1-C2-C3 -178°; O4-C5-C6-C7 -175°; C5-C6-C7-C8 -106°", "relative_energy_ev": 0.087}
{"conformer": "5", "shape": "H14-N1-C2-C3 66°; O4-C5-C6-C7 -174°; C5-C6-C7-C8 -99°", "relative_energy_ev": 0.093}

**N[C@H]1CO[C@H](F)C1**

{"conformer": "1", "shape": "H8-N1-C2-C3 64°", "relative_energy_ev": 0.000}
{"conformer": "2", "shape": "H8-N1-C2-C3 -69°", "relative_energy_ev": 0.003}
{"conformer": "3", "shape": "H8-N1-C2-C3 -172°", "relative_energy_ev": 0.012}